Calculated isomers (isolated molecules, 298.15 K, ±0.2 kcal/mol)

**C11H11NO2S**

| isomer | enthalpy above the lowest of these (kcal/mol) |
| --- | --- |
| O=[N+]([O-])c1ccc([C@@H]2C[C@H]2/C=C\S)cc1 | 0.0 |
| O=[N+]([O-])c1ccc([C@@H]2C[C@@H]2/C=C\S)cc1 | 1.0 |
| O=[N+]([O-])c1ccc([C@@H]2C[C@H]2/C=C/S)cc1 | 1.4 |
| O=[N+]([O-])c1ccc([C@@H]2C[C@@H]2/C=C/S)cc1 | 1.7 |

**C8H14NO2P**

| isomer | enthalpy above the lowest of these (kcal/mol) |
| --- | --- |
| CC(=O)N/C=C\[C@@H](C=O)P(C)C | 0.0 |
| CC(=O)N/C=C/[C@@H](C=O)P(C)C | 1.2 |

**C12H18F2N2O3S**

| isomer | enthalpy above the lowest of these (kcal/mol) |
| --- | --- |
| CS[C@@H]1CC[C@@H]2O[C@@H](C=O)[C@](NC(C)=O)(C(F)F)[C@H]2N1 | 0.0 |
| CS[C@@H]1CC[C@@H]2O[C@H](C=O)[C@@](NC(C)=O)(C(F)F)[C@@H]2N1 | 2.3 |
| CS[C@@H]1CC[C@@H]2O[C@@H](C=O)[C@@](NC(C)=O)(C(F)F)[C@@H]2N1 | 3.2 |
| CS[C@@H]1CC[C@@H]2O[C@@H](C=O)[C@](NC(C)=O)(C(F)F)[C@@H]2N1 | 3.7 |

**C3H5NO3**

| isomer | enthalpy above the lowest of these (kcal/mol) |
| --- | --- |
| COC(=O)/C=N/O | 0.0 |
| COC(=O)/C=N\O | 3.7 |